Calculated bonds broken and formed (isolated molecules, 298.15 K, bond dissociation enthalpies in kJ/mol, ±2 kJ/mol)

FC(F)(F)CC=CCl + ammonia, N → NC=CCl + CC(F)(F)F: ΔH 3 kJ/mol
  broken: C-C in FC(F)(F)CC=CCl 438, N-H in ammonia, N 449
  formed: C-N in NC=CCl 440, C-H in CC(F)(F)F 444

FC(F)C=CCS + hydrogen peroxide, OO → OC=CC(F)F + OCS: ΔH -225 kJ/mol
  broken: C-C in FC(F)C=CCS 402, O-O in hydrogen peroxide, OO 210
  formed: C-O in OC=CC(F)F 464, C-O in OCS 373